Effects of one substituent, calculated (gas phase, 298.15 K, ±0.03 eV)

Bond dissociation enthalpy

substituent: molecule; product; bond dissociation enthalpy (eV)
nitroamino: CC(C)(C)c1ccc(N[N+](=O)[O-])cc1; CC(C)(C)c1c[c]c(N[N+](=O)[O-])cc1 + [H]; 4.912
carboxy: CC(C)(C)c1ccc(C(=O)O)cc1; CC(C)(C)c1c[c]c(C(=O)O)cc1 + [H]; 4.923
amino: CC(C)(C)c1ccc(N)cc1; CC(C)(C)c1c[c]c(N)cc1 + [H]; 4.894
isopropyl: CC(C)c1ccc(C(C)(C)C)cc1; CC(C)c1[c]cc(C(C)(C)C)cc1 + [H]; 4.839
methyl: Cc1ccc(C(C)(C)C)cc1; Cc1[c]cc(C(C)(C)C)cc1 + [H]; 4.864
carbamoyl: CC(C)(C)c1ccc(C(N)=O)cc1; CC(C)(C)c1c[c]c(C(N)=O)cc1 + [H]; 4.788
benzyl: CC(C)(C)c1ccc(Cc2ccccc2)cc1; CC(C)(C)c1c[c]c(Cc2ccccc2)cc1 + [H]; 4.868
ethynyl: C#Cc1ccc(C(C)(C)C)cc1; C#Cc1[c]cc(C(C)(C)C)cc1 + [H]; 4.926

hydroxymethyl: OCN1CCN(Cc2ccccc2)CC1; OCN1[CH]CN(Cc2ccccc2)CC1 + [H]; 4.056
acetyl: CC(=O)N1CCN(Cc2ccccc2)CC1; CC(=O)N1[CH]CN(Cc2ccccc2)CC1 + [H]; 4.037
methoxy: CON1CCN(Cc2ccccc2)CC1; CON1[CH]CN(Cc2ccccc2)CC1 + [H]; 4.175
vinyl: C=CN1CCN(Cc2ccccc2)CC1; C=CN1[CH]CN(Cc2ccccc2)CC1 + [H]; 4.003
cyclopropyl: c1ccc(CN2CCN(C3CC3)CC2)cc1; [CH]1CN(Cc2ccccc2)CCN1C1CC1 + [H]; 4.141
mercapto: SN1CCN(Cc2ccccc2)CC1; SN1[CH]CN(Cc2ccccc2)CC1 + [H]; 4.111
formyl: O=CN1CCN(Cc2ccccc2)CC1; O=CN1[CH]CN(Cc2ccccc2)CC1 + [H]; 4.093
trifluoromethyl: FC(F)(F)N1CCN(Cc2ccccc2)CC1; FC(F)(F)N1[CH]CN(Cc2ccccc2)CC1 + [H]; 4.181

Proton affinity

substituent: molecule; product; proton affinity (eV)
tert-butyl: CC(C)(C)CC(O)CC1CC1; CC(C)(C)CC([OH2+])CC1CC1; 8.793
methylsulfonyl: CS(=O)(=O)CC(O)CC1CC1; CS(=O)(=O)CC([OH2+])CC1CC1; 8.906
cyclopropyl: OC(CC1CC1)CC1CC1; [OH2+]C(CC1CC1)CC1CC1; 8.865
ethynyl: C#CCC(O)CC1CC1; C#CCC([OH2+])CC1CC1; 8.626
chloro: OC(CCl)CC1CC1; [OH2+]C(CCl)CC1CC1; 8.462
nitro: O=[N+]([O-])CC(O)CC1CC1; O=[N+]([O-])CC([OH2+])CC1CC1; 8.517
phenyl: OC(Cc1ccccc1)CC1CC1; [OH2+]C(Cc1ccccc1)CC1CC1; 8.841
isopropyl: CC(C)CC(O)CC1CC1; CC(C)CC([OH2+])CC1CC1; 8.695